Reaction thermochemistry, calculated (gas phase, 298.15 K, machine-learned potential, ±0.6 kcal/mol):

{"reaction": "COC1(NC(C)=O)CC1 + ClCl (chlorine) = COC1(NC(C)=O)CC1Cl + Cl (hydrogen chloride)", "type": "chlorination of a saturated carbon", "heat_of_reaction_kcal_per_mol": -27.9}
{"reaction": "COC1(S)CCS1 + ClCl (chlorine) = SC1(OCCl)CCS1 + Cl (hydrogen chloride)", "type": "chlorination of a saturated carbon", "heat_of_reaction_kcal_per_mol": -28.2}